Computed isomers (gas phase, 298.15 K, ±3 kJ/mol)

C14H9F:

| isomer | enthalpy above the lowest of these (kJ/mol) |
| --- | --- |
| C#Cc1cccc(-c2ccc(F)cc2)c1 | 1 |
| C#Cc1ccc(F)cc1-c1ccccc1 | 5 |
| C#Cc1cc(F)cc(-c2ccccc2)c1 | 2 |
| C#Cc1ccc(-c2ccc(F)cc2)cc1 | 0 |

C9H14N2O2S2:

| isomer | enthalpy above the lowest of these (kJ/mol) |
| --- | --- |
| O=S(=O)(NC1CCSCC1)c1ccc[nH]1 | 29 |
| CC(=O)N[C@H]1SC[C@@H]1NC(=O)[C@H]1CCS1 | 6 |
| CSc1cccc(S(=O)(=O)NCCN)c1 | 39 |
| CSCNS(=O)(=O)c1cccc(CN)c1 | 45 |
| CSc1cccc(N[C@H](C)S(N)(=O)=O)c1 | 0 |
| C=C[C@H]1N[C@H]2NCO[C@@H](C=O)[C@@]2(SC)S1 | 162 |